Computed conformers of CS[C@H](CC=O)Cc1ccc(C)cc1 (gas phase, atoms numbered as in the SMILES, hydrogens last, machine-learned potential, ±0.004 eV)

| conformer | shape | energy above the lowest (eV) |
| --- | --- | --- |
| 1 | C1-S2-C3-C4 -147°; S2-C3-C4-C5 164°; C3-C4-C5-O6 -7°; S2-C3-C7-C8 -64°; C3-C7-C8-C9 -75° | 0.000 |
| 2 | C1-S2-C3-C4 51°; S2-C3-C4-C5 50°; C3-C4-C5-O6 -130°; S2-C3-C7-C8 -171°; C3-C7-C8-C9 -101° | 0.016 |
| 3 | C1-S2-C3-C4 -165°; S2-C3-C4-C5 170°; C3-C4-C5-O6 -7°; S2-C3-C7-C8 77°; C3-C7-C8-C9 -78° | 0.020 |
| 4 | C1-S2-C3-C4 -73°; S2-C3-C4-C5 170°; C3-C4-C5-O6 -6°; S2-C3-C7-C8 75°; C3-C7-C8-C9 -80° | 0.035 |
| 5 | C1-S2-C3-C4 -164°; S2-C3-C4-C5 65°; C3-C4-C5-O6 -145°; S2-C3-C7-C8 -172°; C3-C7-C8-C9 -104° | 0.037 |